Computed reaction enthalpies from bond strengths (isolated molecules, 298.15 K, bond dissociation enthalpies in kJ/mol, ±2 kJ/mol):

C#CCCCCCCN + F (hydrogen fluoride) → C#CCCCF + CCCN: ΔH 43 kJ/mol
  broken: C-C in C#CCCCCCCN 372, F-H in F (hydrogen fluoride) 570
  formed: C-F in C#CCCCF 475, C-H in CCCN 424

COC(=O)C(N)CN + CCl (chloromethane) → CC(N)CN + COC(=O)Cl: ΔH 3 kJ/mol
  broken: C-C in COC(=O)C(N)CN 358, C-Cl in CCl (chloromethane) 350
  formed: C-C in CC(N)CN 345, C-Cl in COC(=O)Cl 360